## Reaction energies, calculated (isolated molecules, 298.15 K, machine-learned potential, ±0.6 kcal/mol)

{"reaction": "C#CC1CCC(F)C1 + [H][H] → C=CC1CCC(F)C1", "heat_of_reaction_kcal_per_mol": -40.7}
{"reaction": "C#CC1CCC(F)C1 + ClCl → C#CC1CC(F)CC1Cl + Cl", "heat_of_reaction_kcal_per_mol": -29.5}
{"reaction": "C#CC1CCC(F)C1 + ClCl → C#CC1(Cl)CCC(F)C1 + Cl", "heat_of_reaction_kcal_per_mol": -28.7}
{"reaction": "C#CC1CCC(F)C1 + C → C#C + CC1CCC(F)C1", "heat_of_reaction_kcal_per_mol": 6.4}